## Conformers (computed, gas phase, atoms numbered as in the SMILES, hydrogens last, from a machine-learned potential, ±0.1 kcal/mol)

### CN(C)c1ccccc1-c1ccccc1

| conformer | shape | energy above the lowest (kcal/mol) |
| --- | --- | --- |
| 1 | C1-N2-C4-C5 116°; C8-C9-C10-C11 -50° | 0.00 |
| 2 | C1-N2-C4-C5 -69°; C8-C9-C10-C11 -59° | 3.67 |

### F[C@H]1C=C(c2cccs2)C1

| conformer | shape | energy above the lowest (kcal/mol) |
| --- | --- | --- |
| 1 | C3-C4-C5-C6 179° | 0.00 |
| 2 | C3-C4-C5-C6 1° | 0.78 |

### CS(=O)(=O)CSC(=O)CB(O)O

| conformer | shape | energy above the lowest (kcal/mol) |
| --- | --- | --- |
| 1 | C1-S2-C5-S6 64°; S2-C5-S6-C7 -101°; C5-S6-C7-O8 2°; S6-C7-C9-B10 -134°; C7-C9-B10-O11 154°; hydrogen bond O12-H···O8 2.01 Å | 0.00 |
| 2 | C1-S2-C5-S6 63°; S2-C5-S6-C7 72°; C5-S6-C7-O8 -162°; S6-C7-C9-B10 -127°; C7-C9-B10-O11 -28°; hydrogen bond O11-H···O8 2.09 Å | 4.92 |
| 3 | C1-S2-C5-S6 60°; S2-C5-S6-C7 81°; C5-S6-C7-O8 -172°; S6-C7-C9-B10 -132°; C7-C9-B10-O11 -105°; hydrogen bond O12-H···O3 1.87 Å | 5.05 |
| 4 | C1-S2-C5-S6 -155°; S2-C5-S6-C7 74°; C5-S6-C7-O8 -162°; S6-C7-C9-B10 -117°; C7-C9-B10-O11 -38°; hydrogen bond O11-H···O8 2.22 Å | 6.45 |

### CC[C@H]1CN(CO)CO[C@@H]1S(N)(=O)=O

| conformer | shape | energy above the lowest (kcal/mol) |
| --- | --- | --- |
| 1 | C1-C2-C3-C4 66°; C4-N5-C6-O7 59°; N5-C6-O7-H25 51°; O9-C10-S11-N12 51°; C10-S11-N12-H29 73° | 0.00 |
| 2 | C1-C2-C3-C4 59°; C4-N5-C6-O7 167°; N5-C6-O7-H25 -52°; O9-C10-S11-N12 57°; C10-S11-N12-H29 -107°; C2 on C3 axial; C6 on N5 equatorial; S11 on C10 axial | 0.90 |
| 3 | C1-C2-C3-C4 166°; C4-N5-C6-O7 72°; N5-C6-O7-H25 53°; O9-C10-S11-N12 58°; C10-S11-N12-H29 123°; C2 on C3 axial; C6 on N5 equatorial; S11 on C10 axial | 1.26 |
| 4 | C1-C2-C3-C4 59°; C4-N5-C6-O7 73°; N5-C6-O7-H25 53°; O9-C10-S11-N12 165°; C10-S11-N12-H29 -113°; C2 on C3 axial; C6 on N5 equatorial; S11 on C10 axial | 2.54 |
| 5 | C1-C2-C3-C4 136°; C4-N5-C6-O7 65°; N5-C6-O7-H25 -176°; O9-C10-S11-N12 52°; C10-S11-N12-H29 -94°; C2 on C3 equatorial; C6 on N5 equatorial; S11 on C10 equatorial | 3.20 |

### CN(C)c1ccc(OS(=O)(=O)O)cc1

| conformer | shape | energy above the lowest (kcal/mol) |
| --- | --- | --- |
| 1 | C1-N2-C4-C5 17°; C6-C7-O8-S9 102°; C7-O8-S9-O10 -176°; O8-S9-O12-H23 95° | 0.00 |
| 2 | C1-N2-C4-C5 -17°; C6-C7-O8-S9 84°; C7-O8-S9-O10 -41°; O8-S9-O12-H23 85° | 0.41 |
| 3 | C1-N2-C4-C5 17°; C6-C7-O8-S9 -91°; C7-O8-S9-O10 -69°; O8-S9-O12-H23 87° | 1.07 |
| 4 | C1-N2-C4-C5 -164°; C6-C7-O8-S9 -90°; C7-O8-S9-O10 67°; O8-S9-O12-H23 87° | 1.16 |
| 5 | C1-N2-C4-C5 -162°; C6-C7-O8-S9 -8°; C7-O8-S9-O10 -175°; O8-S9-O12-H23 -79° | 1.92 |

### C=CN(C(=O)O)c1cccs1

| conformer | shape | energy above the lowest (kcal/mol) |
| --- | --- | --- |
| 1 | C1-C2-N3-C4 180°; C2-N3-C4-O5 1°; N3-C4-O6-H15 180°; C2-N3-C7-C8 -88° | 0.00 |
| 2 | C1-C2-N3-C4 180°; C2-N3-C4-O5 -177°; N3-C4-O6-H15 -180°; C2-N3-C7-C8 -89° | 1.13 |
| 3 | C1-C2-N3-C4 179°; C2-N3-C4-O5 -1°; N3-C4-O6-H15 2°; C2-N3-C7-C8 95° | 2.84 |
| 4 | C1-C2-N3-C4 0°; C2-N3-C4-O5 -1°; N3-C4-O6-H15 -180°; C2-N3-C7-C8 90° | 3.37 |
| 5 | C1-C2-N3-C4 -42°; C2-N3-C4-O5 -180°; N3-C4-O6-H15 -177°; C2-N3-C7-C8 145° | 5.63 |